Electron affinities of radicals, calculated (gas phase, 298.15 K, ±2 kJ/mol)

radical	anion	electron affinity (kJ/mol)
CN(C)[CH]C(=O)N(C)CC(C)(C)C	CN(C)[CH-]C(=O)N(C)CC(C)(C)C	106
CN(C)[CH]C(=O)N(C)CC1CC1	CN(C)[CH-]C(=O)N(C)CC1CC1	107
CN(C)CC(=O)N(C)CC[NH]	CN(C)CC(=O)N(C)CC[NH-]	115
CN(C)[CH]C(=O)N(C)CCN	CN(C)[CH-]C(=O)N(C)CCN	118
CN(C)[CH]C(=O)N(C)CC(F)(F)F	CN(C)[CH-]C(=O)N(C)CC(F)(F)F	126
CN(C)[CH]C(=O)N(C)CC=O	CN(C)[CH-]C(=O)N(C)CC=O	127
CN(C)[CH]C(=O)N(C)CC(N)=O	CN(C)[CH-]C(=O)N(C)CC(N)=O	145
CN(C)C(=O)[CH]c1ccco1	CN(C)C(=O)[CH-]c1ccco1	159
CN(C)C(=O)[CH]c1cccs1	CN(C)C(=O)[CH-]c1cccs1	170
CN(C)CC(=O)N(C)[CH]C(N)=O	CN(C)CC(=O)N(C)[CH-]C(N)=O	174
CN(C)[CH]C(=O)N(C)CCC(=O)O	CN(C)[CH-]C(=O)N(C)CCC(=O)O	175
CN(C)CC(=O)N(C)[CH]C=O	CN(C)CC(=O)N(C)[CH-]C=O	194
CN(C)C(=O)[CH]c1ccc(C(F)(F)F)cc1	CN(C)C(=O)[CH-]c1ccc(C(F)(F)F)cc1	221
CN(C)CC(=O)N(C)C[CH]C(=O)O	CN(C)CC(=O)N(C)C[CH-]C(=O)O	229
CN(C)C(=O)[CH]c1ccc(C#N)cc1	CN(C)C(=O)[CH-]c1ccc(C#N)cc1	237
CN(C)CC(=O)N(C)CC([NH])=O	CN(C)CC(=O)N(C)CC([NH-])=O	318
CN(C)CC(=O)N(C)CCC([O])=O	CN(C)CC(=O)N(C)CCC(=O)[O-]	355